## Tautomers, computed (gas phase, 298.15 K, ±0.016 eV)

tautomer A: tautomer B | ΔH (A to B) (eV) | ΔG (A to B) (eV)
C=CCC(=O)CC=O: C=CCC(=O)C=CO | -0.212 | -0.156
C=CCC(=O)CC=O: CC=CC(=O)CC=O | -0.230 | -0.218
C=CCC(=O)CC=O: CC=CC(=O)C=CO | -0.431 | -0.368
C=CCC(=O)CC=O: C=CC=C(O)CC=O | 0.145 | 0.182
CC1CC([N+](=O)[O-])CO1: CC1CC(=[N+]([O-])O)CO1 | 0.496 | 0.487
CCC(C)CC[N+](=O)[O-]: CCC(C)CC=[N+]([O-])O | 0.497 | 0.491
O=CCCCCC=O: OC=CCCC=CO | 0.703 | 0.738
O=CCCCCC=O: O=CCCCC=CO | 0.366 | 0.414
O=[N+]([O-])CN=CCF: [O-][N+](O)=CN=CCF | 0.315 | 0.348
C=CCC(=O)CC(C)=O: C=CCC(=O)C=C(C)O | -0.153 | -0.105
C=CCC(=O)CC(C)=O: C=C(O)C=C(O)C=CC | 0.397 | 0.449
C=CCC(=O)CC(C)=O: C=CC=C(O)C=C(C)O | 0.371 | 0.415
C=CCC(=O)CC(C)=O: C=CC=C(O)CC(C)=O | 0.145 | 0.186
NCC1CC(=O)N(N)C1: NCC1C=C(O)N(N)C1 | 1.020 | 1.053
COC(=O)CS(C)=O: COC(O)=CS(C)=O | 0.659 | 0.681